Bonds broken and formed (computed, isolated molecules, 298.15 K, bond dissociation enthalpies in kJ/mol, machine-learned potential, ±2 kJ/mol)

O=Cc1cc(-c2ccccc2)[nH]n1 + water (O) -> Oc1cc(-c2ccccc2)[nH]n1 + formaldehyde (C=O): ΔH 72 kJ/mol
  broken: C-C in O=Cc1cc(-c2ccccc2)[nH]n1 436, O-H in water (O) 496
  formed: C-O in Oc1cc(-c2ccccc2)[nH]n1 492, C-H in formaldehyde (C=O) 368

COCC(Cl)CC(N)=O + hydrogen fluoride (F) -> COCC(Cl)CF + formamide (NC=O): ΔH 76 kJ/mol
  broken: C-C in COCC(Cl)CC(N)=O 366, F-H in hydrogen fluoride (F) 570
  formed: C-F in COCC(Cl)CF 467, C-H in formamide (NC=O) 393